## Computed reaction enthalpies from bond strengths (gas phase, 298.15 K, bond dissociation enthalpies in kcal/mol, from a machine-learned potential, ±0.5 kcal/mol)

CC(=O)NCCN=O + Cl -> O=NCCNC(=O)CCl + [H][H]
Broken: C-H in CC(=O)NCCN=O 99.4, Cl-H in Cl 103.0
Formed: C-Cl in O=NCCNC(=O)CCl 80.9, H-H in [H][H] 104.1
ΔH = 202.4 - 185.0 = 17.4 kcal/mol

CCC=CCBr + CCl -> CC=CCC + ClCBr
Broken: C-C in CCC=CCBr 101.7, C-Cl in CCl 83.6
Formed: C-C in CC=CCC 101.7, C-Cl in ClCBr 79.5
ΔH = 185.3 - 181.2 = 4.1 kcal/mol

NC(=O)C1=NOCC1 + ClCl -> NC(=O)C1=NOCC1Cl + Cl
Broken: C-H in NC(=O)C1=NOCC1 84.0, Cl-Cl in ClCl 57.8
Formed: C-Cl in NC(=O)C1=NOCC1Cl 65.6, H-Cl in Cl 103.0
ΔH = 141.8 - 168.6 = -26.8 kcal/mol

CC(O)=CC1CO1 + CCl -> CC1CO1 + CC(O)=CCl
Broken: C-C in CC(O)=CC1CO1 112.7, C-Cl in CCl 83.6
Formed: C-C in CC1CO1 96.7, C-Cl in CC(O)=CCl 98.7
ΔH = 196.3 - 195.4 = 0.9 kcal/mol